Computed electron affinities of radicals (gas phase, 298.15 K, ±3 kJ/mol)

radical: anion, electron affinity (kJ/mol)
- COc1ccc(C(C)C)cc1[N]C(C)=O: COc1ccc(C(C)C)cc1[N-]C(C)=O, 239.2
- [CH2]C(=O)Nc1cc(C(C)C)ccc1OC: [CH2-]C(=O)Nc1cc(C(C)C)ccc1OC, 175.8